Computed conformers (isolated molecules, atoms numbered as in the SMILES, hydrogens last, ±0.4 kJ/mol):

**C[C@@H]1C[C@@H](C(=O)O)OC1=O**

| conformer | shape | energy above the lowest (kJ/mol) |
| --- | --- | --- |
| 1 | C3-C4-C5-O6 87°; C4-C5-O7-H18 177° | 0.0 |
| 2 | C3-C4-C5-O6 -51°; C4-C5-O7-H18 -2° | 1.8 |
| 3 | C3-C4-C5-O6 -13°; C4-C5-O7-H18 -180° | 4.9 |
| 4 | C3-C4-C5-O6 -65°; C4-C5-O7-H18 3° | 5.5 |
| 5 | C3-C4-C5-O6 95°; C4-C5-O7-H18 176° | 8.1 |

**C[C@@H]1C[C@@H](C(C)(C)C)C(=O)O1**

| conformer | shape | energy above the lowest (kJ/mol) |
| --- | --- | --- |
| 1 | C3-C4-C5-C6 69° | 0.0 |
| 2 | C3-C4-C5-C6 177° | 1.5 |

**C[C@@H]1C[C@@H](C2CC2)OC1=O**

| conformer | shape | energy above the lowest (kJ/mol) |
| --- | --- | --- |
| 1 | C3-C4-C5-C6 84° | 0.0 |
| 2 | C3-C4-C5-C6 -162° | 0.4 |
| 3 | C3-C4-C5-C6 -88° | 1.8 |
| 4 | C3-C4-C5-C6 -53° | 4.5 |
| 5 | C3-C4-C5-C6 43° | 6.4 |

**C[C@@H]1C[C@H](C2CC2)OC1=O**

| conformer | shape | energy above the lowest (kJ/mol) |
| --- | --- | --- |
| 1 | C3-C4-C5-C6 89° | 0.0 |
| 2 | C3-C4-C5-C6 -151° | 0.9 |
| 3 | C3-C4-C5-C6 29° | 4.3 |
| 4 | C3-C4-C5-C6 161° | 7.7 |

**C[C@@H]1C[C@H](C=O)OC1=O**

| conformer | shape | energy above the lowest (kJ/mol) |
| --- | --- | --- |
| 1 | C3-C4-C5-O6 91° | 0.0 |
| 2 | C3-C4-C5-O6 -107° | 10.3 |

**C[C@@H]1C[C@@H](S(C)(=O)=O)OC1=O**

| conformer | shape | energy above the lowest (kJ/mol) |
| --- | --- | --- |
| 1 | C3-C4-S5-C6 171° | 0.0 |
| 2 | C3-C4-S5-C6 170° | 10.5 |
| 3 | C3-C4-S5-C6 73° | 19.3 |
| 4 | C3-C4-S5-C6 -64° | 30.1 |